Relaxed molecules, calculated positions (pm). Atoms in the order of the SMILES, hydrogens last

CC(=O)N[C@H](CN)CO:

atom x y z
C1 -271.4 -120.3 58.5
C2 -167.3 -12.2 71.4
O3 -181.3 81.1 150.1
N4 -59.6 -23.5 -8.7
C5 46.5 75.6 -14.9
C6 116.0 60.4 -149.7
N7 157.4 -78.5 -170.5
C8 144.1 63.7 101.5
O9 88.6 102.8 224.9
H10 -243.1 -198.3 -11.6
H11 -364.5 -74.5 25.7
H12 -288.5 -163.7 156.7
H13 -45.7 -106.1 -64.7
H14 0.4 174.4 -9.6
H15 44.8 85.6 -228.3
H16 198.2 132.3 -155.0
H17 237.8 -101.0 -113.6
H18 184.7 -93.1 -266.6
H19 230.1 128.2 81.2
H20 180.2 -39.6 107.7
H21 -7.8 106.4 215.5

Bonds of each atom but hydrogen, with their lengths:
C1: C2 150.6, H10 108.6, H11 108.8, H12 108.7
C2: C1 150.6, O3 122.9, N4 134.7
O3: C2 122.9
N4: C2 134.7, C5 145.3, H13 100.8
C5: N4 145.3, C6 152.4, C8 152.4, H14 109.2
C6: C5 152.4, N7 146.4, H15 109.0, H16 109.3
N7: C6 146.4, H17 101.0, H18 101.0
C8: C5 152.4, O9 140.8, H19 109.4, H20 109.6
O9: C8 140.8, H21 96.9

Angles: C1–C2–O3 121°, C1–C2–N4 116°, O3–C2–N4 122°, C2–N4–C5 124°, N4–C5–C6 108°, N4–C5–C8 112°, C6–C5–C8 112°, C5–C6–N7 110°, C5–C8–O9 113°

CS[C@H]1C=C(c2ccco2)C1:

atom x y z
C1 297.1 -71.8 96.2
S2 344.7 4.1 -60.0
C3 182.8 39.8 -130.6
C4 75.4 -66.0 -123.5
C5 -10.4 13.3 -56.2
C6 -144.3 -0.1 -6.9
C7 -225.1 85.6 61.9
C8 -347.9 16.1 84.1
C9 -332.3 -106.1 27.5
O10 -209.2 -118.2 -28.4
C11 84.4 131.2 -50.2
H12 237.4 -4.2 157.0
H13 242.7 -164.4 79.8
H14 389.8 -93.5 148.9
H15 204.4 76.9 -230.9
H16 70.1 -167.2 -160.8
H17 -199.4 185.6 92.2
H18 -435.5 51.9 135.1
H19 -396.4 -191.9 18.7
H20 52.0 221.1 -102.7
H21 119.8 158.0 49.2

Bonds of each atom but hydrogen, with their lengths:
C1: S2 180.1, H12 108.8, H13 108.6, H14 108.8
S2: C1 180.1, C3 180.2
C3: S2 180.2, C4 150.9, C11 156.5, H15 109.1
C4: C3 150.9, C5 134.8, H16 108.0
C5: C4 134.8, C6 143.3, C11 151.4
C6: C5 143.3, C7 136.4, O10 136.5
C7: C6 136.4, C8 142.8, H17 107.6
C8: C7 142.8, C9 135.6, H18 107.5
C9: C8 135.6, O10 135.7, H19 107.5
O10: C6 136.5, C9 135.7
C11: C3 156.5, C5 151.4, H20 109.0, H21 108.9

Angles: C1–S2–C3 101°, S2–C3–C4 119°, S2–C3–C11 119°, C4–C3–C11 86°, C3–C4–C5 94°, C4–C5–C6 135°, C4–C5–C11 95°, C6–C5–C11 130°, C5–C6–C7 132°, C5–C6–O10 118°, C7–C6–O10 110°, C6–C7–C8 106°, C7–C8–C9 106°, C8–C9–O10 111°, C6–O10–C9 107°, C3–C11–C5 85°

CS(=O)(=O)[C@H](N)CCc1ccccc1:

atom x y z
C1 -321.1 -56.3 -169.4
S2 -174.3 -155.1 -165.8
O3 -190.2 -252.6 -61.5
O4 -146.9 -197.5 -300.6
C5 -43.7 -38.9 -118.1
N6 -19.7 61.3 -218.8
C7 81.6 -120.8 -90.0
C8 194.3 -33.9 -33.5
C9 154.7 34.8 94.6
C10 128.0 171.5 97.1
C11 87.6 234.1 214.7
C12 72.7 160.1 331.4
C13 98.9 23.4 330.0
C14 139.4 -38.4 212.4
H15 -310.8 22.8 -243.2
H16 -400.7 -124.3 -198.9
H17 -340.2 -16.7 -70.0
H18 -78.6 8.5 -26.2
H19 -95.8 127.3 -226.2
H20 -6.5 17.7 -309.2
H21 114.3 -168.4 -182.7
H22 56.4 -200.1 -19.6
H23 280.9 -97.8 -15.8
H24 222.9 40.7 -107.5
H25 139.2 229.1 6.1
H26 67.9 340.4 215.0
H27 41.6 208.5 422.9
H28 87.9 -34.7 420.4
H29 159.8 -144.8 212.0

Bonds of each atom but hydrogen, with their lengths:
C1: S2 177.0, H15 108.7, H16 108.8, H17 108.7
S2: C1 177.0, O3 143.7, O4 143.9, C5 181.2
O3: S2 143.7
O4: S2 143.9
C5: S2 181.2, N6 144.1, C7 152.3, H18 109.1
N6: C5 144.1, H19 101.0, H20 101.2
C7: C5 152.3, C8 153.1, H21 109.2, H22 109.0
C8: C7 153.1, C9 150.7, H23 109.1, H24 108.9
C9: C8 150.7, C10 139.3, C14 139.5
C10: C9 139.3, C11 139.2, H25 108.3
C11: C10 139.2, C12 139.0, H26 108.1
C12: C11 139.0, C13 139.2, H27 108.1
C13: C12 139.2, C14 138.9, H28 108.0
C14: C9 139.5, C13 138.9, H29 108.3

Angles: C1–S2–O3 108°, C1–S2–O4 108°, C1–S2–C5 104°, O3–S2–O4 120°, O3–S2–C5 109°, O4–S2–C5 107°, S2–C5–N6 112°, S2–C5–C7 107°, N6–C5–C7 111°, C5–C7–C8 112°, C7–C8–C9 112°, C8–C9–C10 121°, C8–C9–C14 120°, C10–C9–C14 119°, C9–C10–C11 121°, C10–C11–C12 120°, C11–C12–C13 120°, C12–C13–C14 120°, C9–C14–C13 121°

c1ccc(CN2CCCO2)cc1:

atom x y z
C1 223.5 275.4 106.3
C2 93.6 312.8 74.2
C3 -7.7 217.3 71.8
C4 19.5 84.3 102.3
C5 -89.6 -19.1 99.6
N6 -58.2 -121.9 1.4
C7 -68.0 -74.3 -136.7
C8 -94.3 -203.2 -214.8
C9 -145.8 -297.5 -104.7
O10 -170.0 -214.3 7.6
C11 150.2 47.5 134.4
C12 251.6 142.4 136.3
H13 302.4 349.3 108.1
H14 71.1 415.9 50.7
H15 -108.7 246.4 46.4
H16 -186.1 27.8 76.4
H17 -98.3 -68.9 196.2
H18 24.5 -24.3 -164.4
H19 -151.8 -4.4 -147.4
H20 -3.6 -242.2 -260.2
H21 -168.0 -187.2 -293.1
H22 -70.8 -372.7 -79.5
H23 -240.0 -346.0 -128.7
H24 171.8 -56.1 156.9
H25 352.6 112.8 161.4

Bonds of each atom but hydrogen, with their lengths:
C1: C2 138.9, C12 139.2, H13 108.1
C2: C1 138.9, C3 139.2, H14 108.1
C3: C2 139.2, C4 139.1, H15 108.1
C4: C3 139.1, C5 150.3, C11 139.5
C5: C4 150.3, N6 145.6, H16 109.8, H17 109.0
N6: C5 145.6, C7 146.4, O10 145.2
C7: N6 146.4, C8 153.0, H18 108.7, H19 109.6
C8: C7 153.0, C9 153.8, H20 108.7, H21 108.7
C9: C8 153.8, O10 141.8, H22 109.2, H23 108.6
O10: N6 145.2, C9 141.8
C11: C4 139.5, C12 138.9, H24 108.2
C12: C1 139.2, C11 138.9, H25 108.2

Angles: C2–C1–C12 120°, C1–C2–C3 120°, C2–C3–C4 121°, C3–C4–C5 121°, C3–C4–C11 119°, C5–C4–C11 120°, C4–C5–N6 110°, C5–N6–C7 113°, C5–N6–O10 105°, C7–N6–O10 101°, N6–C7–C8 103°, C7–C8–C9 102°, C8–C9–O10 105°, N6–O10–C9 102°, C4–C11–C12 120°, C1–C12–C11 120°

C=CCC[C@H](C)OC(=O)CF:

atom x y z
C1 -105.1 -265.2 -27.6
C2 -37.6 -230.4 81.8
C3 -63.6 -106.7 162.0
C4 56.4 -11.8 164.0
C5 97.1 37.7 26.7
C6 212.1 135.6 31.0
O7 -20.1 103.9 -28.0
C8 -28.0 108.8 -160.2
O9 53.9 66.7 -238.0
C10 -154.2 176.0 -209.8
F11 -242.2 206.7 -109.2
H12 -81.4 -355.4 -82.1
H13 -186.4 -204.2 -64.7
H14 43.7 -294.0 116.0
H15 -150.6 -54.6 122.0
H16 -86.8 -134.4 265.0
H17 143.0 -62.3 207.4
H18 34.1 74.2 227.3
H19 120.5 -45.8 -39.2
H20 299.9 87.5 73.9
H21 237.2 169.8 -69.2
H22 186.1 221.5 92.8
H23 -202.4 108.7 -280.5
H24 -125.9 267.6 -261.4

Bonds of each atom but hydrogen, with their lengths:
C1: C2 133.2, H12 108.0, H13 108.2
C2: C1 133.2, C3 149.7, H14 108.7
C3: C2 149.7, C4 153.0, H15 109.0, H16 109.2
C4: C3 153.0, C5 151.5, H17 109.2, H18 109.1
C5: C4 151.5, C6 151.1, O7 145.3, H19 108.9
C6: C5 151.1, H20 108.9, H21 108.8, H22 109.0
O7: C5 145.3, C8 132.5
C8: O7 132.5, O9 120.6, C10 151.3
O9: C8 120.6
C10: C8 151.3, F11 137.1, H23 108.9, H24 108.9
F11: C10 137.1

Angles: C1–C2–C3 125°, C2–C3–C4 113°, C3–C4–C5 114°, C4–C5–C6 113°, C4–C5–O7 106°, C6–C5–O7 109°, C5–O7–C8 116°, O7–C8–O9 126°, O7–C8–C10 113°, O9–C8–C10 121°, C8–C10–F11 113°

C[Si](C)(C)CC(=O)S:

atom x y z
C1 74.2 -91.9 -143.7
Si2 -24.2 -54.9 10.2
C3 -200.1 -12.1 -33.1
C4 -18.0 -198.7 128.9
C5 53.1 93.5 100.4
C6 63.4 212.7 11.2
O7 -29.4 283.3 -19.8
S8 228.9 239.2 -52.8
H9 33.3 -179.4 -194.6
H10 178.8 -112.2 -120.7
H11 71.3 -8.2 -213.5
H12 -259.9 3.5 56.9
H13 -204.4 79.5 -92.0
H14 -246.4 -92.4 -90.6
H15 -70.6 -175.5 221.5
H16 84.8 -225.1 154.1
H17 -65.1 -286.9 85.2
H18 150.8 65.2 139.8
H19 -13.0 118.9 183.5
H20 192.3 341.7 -130.7

Bonds of each atom but hydrogen, with their lengths:
C1: Si2 186.4, H9 109.2, H10 109.0, H11 109.0
Si2: C1 186.4, C3 186.1, C4 186.6, C5 190.1
C3: Si2 186.1, H12 109.2, H13 109.0, H14 109.1
C4: Si2 186.6, H15 109.0, H16 109.1, H17 109.1
C5: Si2 190.1, C6 149.2, H18 109.1, H19 109.2
C6: C5 149.2, O7 120.7, S8 179.4
O7: C6 120.7
S8: C6 179.4, H20 133.8

Angles: C1–Si2–C3 111°, C1–Si2–C4 111°, C1–Si2–C5 109°, C3–Si2–C4 111°, C3–Si2–C5 108°, C4–Si2–C5 107°, Si2–C5–C6 112°, C5–C6–O7 125°, C5–C6–S8 113°, O7–C6–S8 122°